A distorted molecule: calculated positions (Å) and forces (eV/Å, ±0.009); atoms in the order of the SMILES, hydrogens last

CO[C@@](O)(Cc1ccco1)c1ccc(C)cc1

Energy above the relaxed shape: 0.54 eV

C1: at (0.99, -0.54, -2.40); force (-1.16, 0.26, 2.75)
O2: at (0.21, -1.14, -1.30); force (1.14, 0.45, -1.19)
C3: at (-0.45, -0.18, -0.52); force (-0.96, -1.43, -0.08)
O4: at (-1.34, 0.57, -1.30); force (-0.37, 0.38, -0.12)
C5: at (-1.21, -1.07, 0.51); force (-2.16, 2.31, -1.11)
C6: at (-2.12, -2.05, -0.10); force (0.23, -1.11, 0.02)
C7: at (-2.16, -3.42, -0.10); force (0.45, 0.43, 0.18)
C8: at (-3.28, -3.81, -0.91); force (0.94, -0.18, 0.48)
C9: at (-3.81, -2.65, -1.32); force (-1.84, -0.08, -1.48)
O10: at (-3.15, -1.58, -0.86); force (0.10, 0.62, 0.21)
C11: at (0.47, 0.75, 0.16); force (0.53, 0.89, 0.80)
C12: at (1.66, 0.26, 0.74); force (-0.73, -0.34, -0.49)
C13: at (2.51, 1.11, 1.40); force (0.76, 0.83, 1.02)
C14: at (2.23, 2.49, 1.62); force (-0.89, -2.19, -1.70)
C15: at (3.21, 3.36, 2.30); force (-1.23, 2.54, -0.63)
C16: at (1.04, 2.93, 1.02); force (0.34, 1.49, 0.76)
C17: at (0.15, 2.11, 0.33); force (0.78, -0.88, -0.19)
H18: at (1.38, -1.36, -2.88); force (1.05, -1.95, -1.28)
H19: at (1.77, 0.08, -2.00); force (0.17, 0.31, 0.01)
H20: at (0.33, -0.02, -3.03); force (-0.62, 0.81, -0.76)
H21: at (-2.09, 0.02, -1.56); force (0.31, -0.04, 0.19)
H22: at (-1.81, -0.36, 1.13); force (0.42, -0.43, -0.10)
H23: at (-0.54, -1.58, 1.10); force (1.62, -1.03, 1.39)
H24: at (-1.41, -4.03, 0.39); force (-0.36, 0.09, -0.15)
H25: at (-3.56, -4.81, -1.18); force (-0.23, -0.03, 0.01)
H26: at (-4.67, -2.45, -1.98); force (0.69, -0.02, 0.57)
H27: at (1.90, -0.81, 0.65); force (-0.08, 0.50, -0.08)
H28: at (3.42, 0.68, 1.82); force (-0.22, 0.17, -0.09)
H29: at (3.72, 2.86, 3.06); force (0.64, -0.56, 1.09)
H30: at (3.94, 3.78, 1.59); force (-0.13, -0.24, 0.16)
H31: at (2.63, 4.25, 2.70); force (0.89, -0.96, -0.14)
H32: at (0.80, 4.01, 1.11); force (0.04, -0.67, -0.06)
H33: at (-0.73, 2.51, -0.13); force (-0.14, 0.06, 0.03)